## Calculated conformers (isolated molecules, atoms numbered as in the SMILES, hydrogens last, machine-learned potential, ±0.4 kJ/mol)

### CC(=O)[C@@H]1CCC[C@@H](Cl)O1

{"conformer": "1", "shape": "C1-C2-C4-C5 146°; C2 on C4 equatorial; Cl9 on C8 axial", "relative_energy_kj_per_mol": 0.00}
{"conformer": "2", "shape": "C1-C2-C4-C5 -84°; C2 on C4 equatorial; Cl9 on C8 axial", "relative_energy_kj_per_mol": 11.41}
{"conformer": "3", "shape": "C1-C2-C4-C5 152°", "relative_energy_kj_per_mol": 17.39}
{"conformer": "4", "shape": "C1-C2-C4-C5 167°; C2 on C4 axial; Cl9 on C8 equatorial", "relative_energy_kj_per_mol": 17.52}

### C1CC[C@@H]2SCCCC[C@H]2NC1

{"conformer": "1", "shape": "differs in other angles", "relative_energy_kj_per_mol": 0.00}
{"conformer": "2", "shape": "differs in other angles", "relative_energy_kj_per_mol": 12.01}
{"conformer": "3", "shape": "differs in other angles", "relative_energy_kj_per_mol": 20.80}

### C=CCO[SiH2]C(F)(F)F

{"conformer": "1", "shape": "C1-C2-C3-O4 0°; C2-C3-O4-Si5 -160°; C3-O4-Si5-C6 -68°; O4-Si5-C6-F7 179°", "relative_energy_kj_per_mol": 0.00}
{"conformer": "2", "shape": "C1-C2-C3-O4 -2°; C2-C3-O4-Si5 116°; C3-O4-Si5-C6 -68°; O4-Si5-C6-F7 179°", "relative_energy_kj_per_mol": 0.53}
{"conformer": "3", "shape": "C1-C2-C3-O4 127°; C2-C3-O4-Si5 -160°; C3-O4-Si5-C6 -69°; O4-Si5-C6-F7 62°", "relative_energy_kj_per_mol": 1.83}
{"conformer": "4", "shape": "C1-C2-C3-O4 0°; C2-C3-O4-Si5 180°; C3-O4-Si5-C6 -180°; O4-Si5-C6-F7 61°", "relative_energy_kj_per_mol": 5.58}
{"conformer": "5", "shape": "C1-C2-C3-O4 126°; C2-C3-O4-Si5 -179°; C3-O4-Si5-C6 179°; O4-Si5-C6-F7 61°", "relative_energy_kj_per_mol": 7.95}

### C=CC(=O)/C=C/CO

{"conformer": "1", "shape": "C1-C2-C3-O4 -179°; C2-C3-C5-C6 180°; C5-C6-C7-O8 0°; C6-C7-O8-H16 -179°", "relative_energy_kj_per_mol": 0.00}
{"conformer": "2", "shape": "C1-C2-C3-O4 170°; C2-C3-C5-C6 170°; C5-C6-C7-O8 -5°; C6-C7-O8-H16 -67°", "relative_energy_kj_per_mol": 0.09}
{"conformer": "3", "shape": "C1-C2-C3-O4 -1°; C2-C3-C5-C6 174°; C5-C6-C7-O8 -5°; C6-C7-O8-H16 -67°", "relative_energy_kj_per_mol": 0.14}
{"conformer": "4", "shape": "C1-C2-C3-O4 0°; C2-C3-C5-C6 -180°; C5-C6-C7-O8 0°; C6-C7-O8-H16 178°", "relative_energy_kj_per_mol": 0.28}
{"conformer": "5", "shape": "C1-C2-C3-O4 -3°; C2-C3-C5-C6 -7°; C5-C6-C7-O8 -124°; C6-C7-O8-H16 61°", "relative_energy_kj_per_mol": 2.90}

### C[S@@](=O)C(=O)C(=O)[N+](=O)[O-]

{"conformer": "1", "shape": "C1-S2-C4-O5 64°; S2-C4-C6-O7 -99°; C4-C6-N8-O9 3°", "relative_energy_kj_per_mol": 0.00}
{"conformer": "2", "shape": "C1-S2-C4-O5 58°; S2-C4-C6-O7 113°; C4-C6-N8-O9 -7°", "relative_energy_kj_per_mol": 1.50}

### F[C@@H]1CCS[C@@H](/C=N\[C@@H]2CCSCS2)C1

{"conformer": "1", "shape": "S5-C6-C7-N8 -79°; C7-N8-C9-C10 -120°; F1 on C2 axial; C7 on C6 equatorial; N8 on C9 axial", "relative_energy_kj_per_mol": 0.00}
{"conformer": "2", "shape": "S5-C6-C7-N8 -130°; C7-N8-C9-C10 -157°; F1 on C2 axial; C7 on C6 equatorial; N8 on C9 axial", "relative_energy_kj_per_mol": 1.27}
{"conformer": "3", "shape": "S5-C6-C7-N8 64°; C7-N8-C9-C10 -130°; F1 on C2 axial; C7 on C6 equatorial; N8 on C9 axial", "relative_energy_kj_per_mol": 5.06}
{"conformer": "4", "shape": "S5-C6-C7-N8 -117°; C7-N8-C9-C10 68°; F1 on C2 axial; C7 on C6 equatorial; N8 on C9 equatorial", "relative_energy_kj_per_mol": 9.46}